## Enthalpies of isomers (calculated, isolated molecules, 298.15 K)

### C14H19N3O5 (±0.9 kcal/mol)

isomer	ΔH relative to the lowest isomer listed (kcal/mol)
C=C(c1c[nH]c(/C=N/O)c1)[C@H](O)[C@@]1(N)COC[C@H](C(=O)O)C1	0.0
COC(=O)[C@H]1CCN[C@](Oc2ccccc2CN)([N+](=O)[O-])C1	18.5
COCC(=O)c1nc([C@H](O)[C@@H]2CCCCO2)ncc1/C=N/O	21.3

### C11H11ClO2 (±0.2 kcal/mol)

isomer	ΔH relative to the lowest isomer listed (kcal/mol)
Clc1ccc(/C=C\OC[C@H]2CO2)cc1	0.0
Clc1ccc(/C=C/OC[C@H]2CO2)cc1	0.5

### C11H23OP (±0.2 kcal/mol)

isomer	ΔH relative to the lowest isomer listed (kcal/mol)
CP(C)[C@H]1CCCC[C@@H](CCO)C1	0.0
CP(C)[C@H]1CCCC[C@H](CCO)C1	0.2

### C10H10O2 (±0.2 kcal/mol)

isomer	ΔH relative to the lowest isomer listed (kcal/mol)
CC#C[C@@H]1C=C[C@@H](C(=O)O)C=C1	0.0
CC#C[C@@H]1C=C[C@H](C(=O)O)C=C1	0.1

### C13H14O3 (±0.7 kcal/mol)

isomer	ΔH relative to the lowest isomer listed (kcal/mol)
C=C(C)[C@H](O)/C=C/C(=O)Oc1ccccc1	0.0
O=C(/C=C/[C@H](O)Oc1ccccc1)C1CC1	16.4
C=C[C@H](O)/C=C/C(=O)c1ccc(OC)cc1	17.2
Cc1ccc(C(=O)/C=C/[C@H](O)[C@H]2CO2)cc1	17.8
O=C(/C=C/[C@H](O)Cc1ccccc1)[C@H]1CO1	21.9

### C17H27N3 (±0.9 kcal/mol)

isomer	ΔH relative to the lowest isomer listed (kcal/mol)
N[C@H]1CCCC[C@@H]1NC[C@H]1CC[C@H]2Cc3[nH]ccc3[C@H]21	0.0
c1cc(CNC2CCCCCCC2)c2c(n1)NCCC2	0.0
c1cnc(CN[C@H]2CC[C@H]3CCCCCC[C@@H]3C2)cn1	6.7
C=C[C@H]1CCc2nnn([C@H](C)C3CCCCCC3)c2C1	21.6
CN(c1cccnn1)[C@H]1CCCCC[C@@H]2CCCC[C@H]21	23.7
CC(C)(C)[C@]1(Cc2cnnnc2)CC[C@@H]2CCCC[C@H]21	36.7

### C12H17NOS (±0.7 kcal/mol)

isomer	ΔH relative to the lowest isomer listed (kcal/mol)
CC(C)(C)[C@H](S)NC(=O)c1ccccc1	0.0
CSc1cccc(NC(=O)CC(C)C)c1	1.9
CC(C)(C)CSC(=O)Cc1ccncc1	9.1
c1nc2c(o1)[C@H]1CCCCC[C@@H]1CCS2	24.2
C[S@](=O)[C@@H]1CC[C@H](c2ccc(N)cc2)C1	25.2
CSN1CCO[C@H](Cc2ccccc2)C1	35.5
Cc1ccc(COC(=S)CN(C)C)cc1	37.5
c1ccc(OC[C@H]2CCNSCC2)cc1	37.8
CCc1cc(O[C@@H]2C[C@@H](SC)C2)ccn1	39.9
ON[C@H]1CCCC[C@@H]1Sc1ccccc1	46.0
Cc1ccc(CN(C)/C=C/[S@](C)=O)cc1	49.5
C=C[C@H](OC/C=C/N(C)C)c1cccs1	69.0

### C14H20N2O (±0.3 kcal/mol)

isomer	ΔH relative to the lowest isomer listed (kcal/mol)
CO/C(Cc1ccc(N)cc1)=N/CC1CCC1	0.0
CO/C(Cc1ccc(N)cc1)=N\CC1CCC1	4.7